Conformers (calculated, gas phase, atoms numbered as in the SMILES, hydrogens last, ±0.4 kJ/mol)

C[S@@](=O)C[C@](N)(O)OC(F)(F)F

{"conformer": "1", "shape": "C1-S2-C4-C5 -161°; S2-C4-C5-N6 -176°; C4-C5-N6-H18 -163°; C4-C5-O7-H20 -41°; C4-C5-O8-C9 160°; hydrogen bond O7-H···O3 1.80 Å", "energy_above_the_lowest_kj_per_mol": 0.00}
{"conformer": "2", "shape": "C1-S2-C4-C5 -162°; S2-C4-C5-N6 -174°; C4-C5-N6-H18 66°; C4-C5-O7-H20 -44°; C4-C5-O8-C9 -88°; hydrogen bond O7-H···O3 1.82 Å", "energy_above_the_lowest_kj_per_mol": 4.96}
{"conformer": "3", "shape": "C1-S2-C4-C5 -57°; S2-C4-C5-N6 94°; C4-C5-N6-H18 -169°; C4-C5-O7-H20 -10°; C4-C5-O8-C9 159°; hydrogen bond O7-H···O3 1.75 Å", "energy_above_the_lowest_kj_per_mol": 9.10}
{"conformer": "4", "shape": "C1-S2-C4-C5 -168°; S2-C4-C5-N6 68°; C4-C5-N6-H18 -49°; C4-C5-O7-H20 164°; C4-C5-O8-C9 -172°; hydrogen bond N6-H···O3 2.09 Å", "energy_above_the_lowest_kj_per_mol": 9.56}
{"conformer": "5", "shape": "C1-S2-C4-C5 -170°; S2-C4-C5-N6 65°; C4-C5-N6-H18 -37°; C4-C5-O7-H20 159°; C4-C5-O8-C9 92°; hydrogen bond N6-H···O3 2.05 Å", "energy_above_the_lowest_kj_per_mol": 10.19}

CP(C)[C@@H](CO)C[SiH3]

{"conformer": "1", "shape": "C1-P2-C4-C5 179°; P2-C4-C5-O6 68°; C4-C5-O6-H18 -55°; P2-C4-C7-Si8 -178°", "energy_above_the_lowest_kj_per_mol": 0.00}
{"conformer": "2", "shape": "C1-P2-C4-C5 169°; P2-C4-C5-O6 -61°; C4-C5-O6-H18 52°; P2-C4-C7-Si8 159°", "energy_above_the_lowest_kj_per_mol": 1.67}
{"conformer": "3", "shape": "C1-P2-C4-C5 172°; P2-C4-C5-O6 -175°; C4-C5-O6-H18 68°; P2-C4-C7-Si8 -178°", "energy_above_the_lowest_kj_per_mol": 1.78}
{"conformer": "4", "shape": "C1-P2-C4-C5 75°; P2-C4-C5-O6 -176°; C4-C5-O6-H18 -178°; P2-C4-C7-Si8 -51°", "energy_above_the_lowest_kj_per_mol": 4.35}

CC(C)(C)[C@@H]1NC[C@@H]1OC(F)(F)F

{"conformer": "1", "shape": "C1-C2-C5-N6 -67°; C7-C8-O9-C10 86°; C8-O9-C10-F11 -176°", "energy_above_the_lowest_kj_per_mol": 0.00}
{"conformer": "2", "shape": "C1-C2-C5-N6 174°; C7-C8-O9-C10 139°; C8-O9-C10-F11 57°", "energy_above_the_lowest_kj_per_mol": 1.13}
{"conformer": "3", "shape": "C1-C2-C5-N6 171°; C7-C8-O9-C10 95°; C8-O9-C10-F11 -174°", "energy_above_the_lowest_kj_per_mol": 1.53}

CC(C)(C)[C@@H]1NC[C@H]1OC(F)(F)F

{"conformer": "1", "shape": "C1-C2-C5-N6 -65°; C7-C8-O9-C10 -87°; C8-O9-C10-F11 56°", "energy_above_the_lowest_kj_per_mol": 0.00}
{"conformer": "2", "shape": "C1-C2-C5-N6 179°; C7-C8-O9-C10 179°; C8-O9-C10-F11 164°", "energy_above_the_lowest_kj_per_mol": 8.20}
{"conformer": "3", "shape": "C1-C2-C5-N6 -66°; C7-C8-O9-C10 -88°; C8-O9-C10-F11 176°", "energy_above_the_lowest_kj_per_mol": 9.49}
{"conformer": "4", "shape": "C1-C2-C5-N6 55°; C7-C8-O9-C10 22°; C8-O9-C10-F11 55°", "energy_above_the_lowest_kj_per_mol": 11.97}
{"conformer": "5", "shape": "C1-C2-C5-N6 -65°; C7-C8-O9-C10 76°; C8-O9-C10-F11 -49°", "energy_above_the_lowest_kj_per_mol": 13.42}

CC(C)(C)[C@@H]1CCN(C(C)(C)C)C(=O)C1

{"conformer": "1", "shape": "C1-C2-C5-C6 174°; C7-N8-C9-C10 -20°", "energy_above_the_lowest_kj_per_mol": 0.00}
{"conformer": "2", "shape": "C1-C2-C5-C6 70°; C7-N8-C9-C10 122°", "energy_above_the_lowest_kj_per_mol": 4.56}
{"conformer": "3", "shape": "C1-C2-C5-C6 -54°; C7-N8-C9-C10 137°", "energy_above_the_lowest_kj_per_mol": 5.76}

O=C(Nc1cnc2ncc3ncccc3c2n1)C1CC1

{"conformer": "1", "shape": "O1-C2-N3-C4 0°; C2-N3-C4-C5 -1°; O1-C2-C18-C19 34°", "energy_above_the_lowest_kj_per_mol": 0.00}
{"conformer": "2", "shape": "O1-C2-N3-C4 0°; C2-N3-C4-C5 0°; O1-C2-C18-C19 -145°", "energy_above_the_lowest_kj_per_mol": 12.56}